Geometry and vibrations (calculated, isolated molecules, Å, at the energy minimum)

**CC[C@@H]1C[C@@H](C(=O)OC)C(=O)O1, C8H12O4**

24
CC[C@@H]1C[C@@H](C(=O)OC)C(=O)O1
C 1.8582 2.6663 -1.7426
C 2.1392 1.3661 -1.0046
C 0.8976 0.7496 -0.4089
C 1.1249 -0.5562 0.3478
C -0.1639 -1.3264 0.1094
C -1.2101 -1.0441 1.1644
O -1.2372 -0.0464 1.8409
O -2.1090 -2.0251 1.2316
C -3.1862 -1.7820 2.1472
C -0.6636 -0.7481 -1.2203
O -1.4968 -1.2092 -1.9411
O -0.0081 0.3980 -1.4844
H 1.1467 2.5021 -2.5492
H 1.4380 3.4124 -1.0681
H 2.7709 3.0760 -2.1707
H 2.5942 0.6359 -1.6773
H 2.8462 1.5360 -0.1889
H 0.3726 1.4679 0.2227
H 1.3253 -0.3794 1.4010
H 1.9643 -1.0940 -0.0935
H -0.0521 -2.4000 -0.0065
H -3.7272 -0.8865 1.8547
H -3.8232 -2.6553 2.0813
H -2.8008 -1.6575 3.1552

Frequencies (harmonic, cm-1): 34, 53, 100, 109, 111, 151, 180, 212, 222, 250, 299, 361, 415, 459, 514, 600, 626, 677, 726, 777, 807, 870, 889, 943, 976, 998, 1002, 1047, 1086, 1095, 1143, 1165, 1186, 1205, 1208, 1223, 1253, 1263, 1307, 1312, 1355, 1380, 1394, 1422, 1430, 1480, 1482, 1488, 1498, 1506, 1508, 1517, 1786, 1845, 3034, 3046, 3061, 3069, 3070, 3083, 3121, 3135, 3135, 3141, 3154, 3189
Zero-point energy: 124.6 kcal/mol
Entropy at 298.15 K (vibrations below 60 cm^-1 counted as 60): 460.2 J/(mol K)
Rotational constants (GHz): 1.950, 0.544, 0.484

**CC[C@@H]1C[C@H](C(=O)OC)C(=O)O1, C8H12O4**

24
CC[C@@H]1C[C@H](C(=O)OC)C(=O)O1
C 3.7773 -0.3873 0.9181
C 2.6450 0.5361 0.4945
C 1.5378 -0.1860 -0.2340
C 0.3731 0.6948 -0.6729
C -0.8032 -0.2635 -0.6282
C -2.1238 0.3675 -0.2645
O -2.2407 1.3273 0.4526
O -3.1432 -0.2880 -0.8217
C -4.4377 0.1916 -0.4331
C -0.3856 -1.2535 0.4618
O -1.0859 -2.0060 1.0692
O 0.9457 -1.1600 0.6571
H 4.2274 -0.8743 0.0526
H 3.4093 -1.1620 1.5873
H 4.5584 0.1670 1.4345
H 2.2104 1.0338 1.3634
H 3.0188 1.3183 -0.1706
H 1.9460 -0.7428 -1.0825
H 0.5395 1.1361 -1.6524
H 0.2106 1.4911 0.0536
H -0.9176 -0.8353 -1.5496
H -5.1481 -0.4373 -0.9558
H -4.5548 1.2324 -0.7220
H -4.5587 0.0999 0.6427

Frequencies (harmonic, cm-1): 40, 46, 91, 114, 115, 156, 191, 214, 223, 250, 287, 352, 426, 459, 520, 546, 631, 680, 712, 774, 810, 852, 893, 961, 974, 1002, 1024, 1050, 1069, 1116, 1148, 1167, 1186, 1194, 1212, 1220, 1234, 1289, 1306, 1309, 1350, 1386, 1400, 1422, 1431, 1481, 1483, 1497, 1504, 1507, 1508, 1517, 1797, 1848, 3028, 3038, 3044, 3069, 3072, 3084, 3085, 3119, 3135, 3136, 3154, 3186
Zero-point energy: 124.5 kcal/mol
Entropy at 298.15 K (vibrations below 60 cm^-1 counted as 60): 460.2 J/(mol K)
Rotational constants (GHz): 2.364, 0.489, 0.441

**CC[C@@H]1C[C@@H](C(C)(C)C)C(=O)O1, C10H18O2**

30
CC[C@@H]1C[C@@H](C(C)(C)C)C(=O)O1
C -2.7478 2.2697 -2.0476
C -2.3848 1.3225 -0.9144
C -1.4121 0.2406 -1.3441
C -0.9422 -0.6586 -0.2040
C 0.2976 0.0645 0.3171
C 1.3632 -0.8001 1.0181
C 0.6724 -1.6337 2.0972
C 2.3978 0.1051 1.6868
C 2.0662 -1.7284 0.0289
C 0.7841 0.8060 -0.9224
O 1.8524 1.3094 -1.1235
O -0.2024 0.8468 -1.8499
H -3.4385 3.0386 -1.7066
H -3.2245 1.7284 -2.8652
H -1.8590 2.7572 -2.4419
H -3.2809 0.8287 -0.5316
H -1.9488 1.8794 -0.0807
H -1.8301 -0.3245 -2.1764
H -1.7136 -0.7886 0.5516
H -0.6712 -1.6410 -0.5902
H -0.0105 0.8431 1.0240
H 1.4145 -2.1955 2.6651
H 0.1276 -0.9952 2.7952
H -0.0308 -2.3481 1.6682
H 3.1436 -0.5027 2.2011
H 2.9007 0.7333 0.9559
H 1.9215 0.7494 2.4285
H 1.3642 -2.3959 -0.4725
H 2.6053 -1.1592 -0.7272
H 2.7861 -2.3514 0.5604

Frequencies (harmonic, cm-1): 55, 79, 88, 122, 176, 214, 228, 233, 257, 263, 282, 309, 321, 372, 404, 418, 456, 480, 558, 578, 687, 719, 785, 810, 839, 859, 952, 953, 963, 971, 977, 993, 1034, 1046, 1055, 1078, 1082, 1134, 1150, 1174, 1228, 1236, 1264, 1285, 1301, 1312, 1320, 1330, 1364, 1390, 1402, 1404, 1419, 1421, 1431, 1484, 1486, 1492, 1499, 1502, 1506, 1514, 1516, 1517, 1530, 1833, 3017, 3024, 3028, 3029, 3034, 3044, 3065, 3068, 3088, 3094, 3100, 3102, 3108, 3117, 3122, 3125, 3135, 3142
Zero-point energy: 168.1 kcal/mol
Entropy at 298.15 K (vibrations below 60 cm^-1 counted as 60): 465.8 J/(mol K)
Rotational constants (GHz): 1.721, 0.594, 0.520